## Conformers (calculated, gas phase, atoms numbered as in the SMILES, hydrogens last, from a machine-learned potential, ±0.4 kJ/mol)

### CS[C@@H](C=O)/C=C/c1ccc(C#N)cc1

| conformer | shape | ΔE (kJ/mol) |
| --- | --- | --- |
| 1 | C1-S2-C3-C4 -71°; S2-C3-C4-O5 102°; S2-C3-C6-C7 99°; C6-C7-C8-C9 163° | 0.00 |
| 2 | C1-S2-C3-C4 -69°; S2-C3-C4-O5 100°; S2-C3-C6-C7 -105°; C6-C7-C8-C9 14° | 1.26 |
| 3 | C1-S2-C3-C4 66°; S2-C3-C4-O5 -102°; S2-C3-C6-C7 117°; C6-C7-C8-C9 166° | 1.41 |
| 4 | C1-S2-C3-C4 72°; S2-C3-C4-O5 -104°; S2-C3-C6-C7 -138°; C6-C7-C8-C9 -21° | 4.15 |
| 5 | C1-S2-C3-C4 163°; S2-C3-C4-O5 116°; S2-C3-C6-C7 107°; C6-C7-C8-C9 -11° | 4.43 |

### CC(=O)O[C@@H]1C[C@@H](N(C)C)C(=O)O1

| conformer | shape | ΔE (kJ/mol) |
| --- | --- | --- |
| 1 | C1-C2-O4-C5 -175°; C2-O4-C5-C6 -163°; C6-C7-N8-C9 -162° | 0.00 |
| 2 | C1-C2-O4-C5 -178°; C2-O4-C5-C6 -86°; C6-C7-N8-C9 71° | 1.83 |
| 3 | C1-C2-O4-C5 -176°; C2-O4-C5-C6 -162°; C6-C7-N8-C9 -55° | 2.50 |
| 4 | C1-C2-O4-C5 177°; C2-O4-C5-C6 57°; C6-C7-N8-C9 71° | 3.58 |
| 5 | C1-C2-O4-C5 -178°; C2-O4-C5-C6 -85°; C6-C7-N8-C9 -176° | 3.73 |

### CC(=O)O[C@@H]1C[C@H](N(C)C)C(=O)O1

| conformer | shape | ΔE (kJ/mol) |
| --- | --- | --- |
| 1 | C1-C2-O4-C5 -174°; C2-O4-C5-C6 -162°; C6-C7-N8-C9 166° | 0.00 |
| 2 | C1-C2-O4-C5 -176°; C2-O4-C5-C6 -162°; C6-C7-N8-C9 -71° | 1.06 |
| 3 | C1-C2-O4-C5 -176°; C2-O4-C5-C6 -161°; C6-C7-N8-C9 175° | 3.54 |
| 4 | C1-C2-O4-C5 -177°; C2-O4-C5-C6 -82°; C6-C7-N8-C9 162° | 4.59 |
| 5 | C1-C2-O4-C5 -180°; C2-O4-C5-C6 -78°; C6-C7-N8-C9 72° | 5.65 |